**Proton affinities, calculated (gas phase, 298.15 K, ±0.5 kcal/mol)**

COC(=O)c1cc2ccccc2c(SC)c1[N+](=O)[O-]:

ion formed: atom, proton affinity (kcal/mol)
COC(=[OH+])c1cc2ccccc2c(SC)c1[N+](=O)[O-]: O, 207.0
COC(=O)c1cc2ccccc2c([SH+]C)c1[N+](=O)[O-]: S, 197.3

C#Cc1coc(F)n1:

C#Cc1coc(F)[nH+]1: N, 200.7

CCC1CCC(CN)C1=O:

CCC1CCC(C[NH3+])C1=O: N, 228.0

C=C(C=CNC(C)=O)CCO:

C=C(C=CNC(C)=[OH+])CCO: O, 221.3

FC(F)(F)c1nnns1:

FC(F)(F)c1[nH+]nns1: N, 186.3
FC(F)(F)c1n[nH+]ns1: N, 186.1
FC(F)(F)c1nn[nH+]s1: N, 177.2

CS(=O)(=O)CC=C[N+](=O)[O-]:

CS(=O)(=[OH+])CC=C[N+](=O)[O-]: O, 194.8

CC(C)c1ccc(O)cn1:

CC(C)c1ccc(O)c[nH+]1: N, 228.2
CC(C)c1ccc([OH2+])cn1: O, 174.9

CN(c1cc(C#N)n(C)n1)c1cncnc1CNC1CCCC1:

CN(c1cc(C#N)n(C)n1)c1cncnc1C[NH2+]C1CCCC1: N, 239.6
CN(c1cc(C#N)n(C)n1)c1cnc[nH+]c1CNC1CCCC1: N, 233.1
CN(c1cc(C#N)n(C)n1)c1c[nH+]cnc1CNC1CCCC1: N, 221.6
CN(c1cc(C#[NH+])n(C)n1)c1cncnc1CNC1CCCC1: N, 194.7

O=C1OCC(CO)C1C1CC1:

OCC1COC(=[OH+])C1C1CC1: O, 209.9
O=C1OCC(C[OH2+])C1C1CC1: O, 188.0

N#CCOC(=O)c1cccc(-c2ccccc2)c1:

N#CCOC(=[OH+])c1cccc(-c2ccccc2)c1: O, 195.3

CC(C)C1CC(=O)N(C(C)(C)C)C1:

CC(C)C1CC(=[OH+])N(C(C)(C)C)C1: O, 222.7

C=CC(S)OC(=O)Cc1ccncc1:

C=CC(S)OC(=O)Cc1cc[nH+]cc1: N, 226.3
C=CC(S)OC(=[OH+])Cc1ccncc1: O, 199.9
C=CC([SH2+])OC(=O)Cc1ccncc1: S, 190.3
C=CC(S)[OH+]C(=O)Cc1ccncc1: O, 181.0